Relaxed molecules, computed positions (Å). Atoms in no particular order

15
C5H6FNO2
H 0.446 1.740 1.383
H 1.724 -0.239 0.476
C 0.179 0.053 -0.751
N 0.716 -0.186 0.515
C -2.388 0.402 1.957
H 0.539 -1.724 -3.382
H 0.766 0.410 2.495
O 0.029 -1.187 -2.761
H -3.433 0.294 2.110
C 0.238 0.686 1.584
C -1.201 0.522 1.797
O 1.999 -1.217 -1.682
F 0.432 1.360 -1.230
C 0.855 -0.862 -1.761
H -0.901 -0.055 -0.752

Bonds of each atom but hydrogen, with their lengths:
C3: N4 1.396, F13 1.415, C14 1.521, H15 1.085
N4: H2 1.010, C3 1.396, C10 1.460
C5: H9 1.062, C11 1.204
O8: H6 0.966, C14 1.337
C10: H1 1.093, N4 1.460, H7 1.089, C11 1.464
C11: C5 1.204, C10 1.464
O12: C14 1.200
F13: C3 1.415
C14: C3 1.521, O8 1.337, O12 1.200

Double bond: O12=C14
Triple bond: C5#C11

SMILES: C#CCN[C@@H](F)C(=O)O

Atoms in the order of the SMILES: C5, C11, C10, N4, C3, F13, C14, O12, O8


18
C7H7NO2S
N 0.331 1.691 0.535
C -0.469 -2.224 2.432
O -0.599 -0.300 1.101
H -0.663 -1.585 3.290
C 0.544 2.395 -1.742
H 0.201 -3.033 2.698
H -0.134 -2.098 -1.271
H -0.082 0.964 -3.231
C -0.343 0.219 -1.245
H -1.422 -2.626 2.095
C 0.134 -1.423 1.323
C -0.168 0.553 0.102
C 0.030 1.180 -2.178
O 1.112 -1.706 0.688
S -1.077 -1.295 -1.784
C 0.680 2.600 -0.380
H 1.085 3.526 0.007
H 0.838 3.160 -2.444

Bonds of each atom but hydrogen, with their lengths:
N1: C12 1.316, C16 1.336
C2: H4 1.087, H6 1.084, H10 1.088, C11 1.495
O3: C11 1.359, C12 1.383
C5: C13 1.389, C16 1.384, H18 1.079
C9: C12 1.399, C13 1.390, S15 1.767
C11: C2 1.495, O3 1.359, O14 1.200
C12: N1 1.316, O3 1.383, C9 1.399
C13: C5 1.389, H8 1.081, C9 1.390
O14: C11 1.200
S15: H7 1.341, C9 1.767
C16: N1 1.336, C5 1.384, H17 1.082

Double bond: C11=O14
Aromatic bonds: N1:C12, N1:C16, C5:C13, C5:C16, C9:C12, C9:C13

SMILES: CC(=O)Oc1ncccc1S

Atoms in the order of the SMILES: C2, C11, O14, O3, C12, N1, C16, C5, C13, C9, S15